Enthalpies of isomers (calculated, isolated molecules, 298.15 K)

C5H9NO3Si (±0.2 kcal/mol)

isomer	enthalpy above the lowest of these (kcal/mol)
C=C(CO/C=C/[SiH3])[N+](=O)[O-]	0.0
C=C(CO/C=C\[SiH3])[N+](=O)[O-]	1.8

C10H12N2S (±0.2 kcal/mol)

isomer	enthalpy above the lowest of these (kcal/mol)
C(=N\[C@@H]1CCSC1)/c1ccccn1	0.0
C(=N/[C@@H]1CCSC1)/c1ccccn1	5.9

C10H16O3 (±0.2 kcal/mol)

isomer	enthalpy above the lowest of these (kcal/mol)
CC(=O)C/C(O)=C/C(=O)CC(C)C	0.0
CC(=O)C/C(O)=C\C(=O)CC(C)C	5.7

C6H11N3 (±0.19 kcal/mol)

isomer	enthalpy above the lowest of these (kcal/mol)
CN(C)C/N=C/CC#N	0.0
CN(C)C/N=C\CC#N	3.1

C6H11NOS (±0.4 kcal/mol)

isomer	enthalpy above the lowest of these (kcal/mol)
CSC/C=C\NC(C)=O	0.0
CN(C)/C=C/[C@@H](S)C=O	28.5
CN(C)[C@@H](C=O)/C=C\S	33.0

C12H14O3 (±0.7 kcal/mol)

isomer	enthalpy above the lowest of these (kcal/mol)
Cc1ccc(C[C@@H](CC=O)C(=O)O)cc1	0.0
CC(=O)[C@@H](CC=O)COc1ccccc1	26.6

C13H20F3N3O3S2 (±0.3 kcal/mol)

isomer	enthalpy above the lowest of these (kcal/mol)
O=C(N[C@@H]1CO[C@@H](C(F)(F)F)CCO1)N[C@@H]1CNC[C@@H]2SCS[C@@H]21	0.0
O=C(N[C@@H]1CO[C@H](C(F)(F)F)CCO1)N[C@@H]1CNC[C@@H]2SCS[C@@H]21	2.4
O=C(N[C@@H]1CO[C@H](C(F)(F)F)CCO1)N[C@@H]1CNC[C@H]2SCS[C@@H]12	2.9
O=C(N[C@@H]1CO[C@@H](C(F)(F)F)CCO1)N[C@@H]1CNC[C@H]2SCS[C@H]12	7.1

C22H28S (±0.3 kcal/mol)

isomer	enthalpy above the lowest of these (kcal/mol)
C[C@@]1(CSc2cccc3ccccc23)CCC[C@H]2CCCC[C@@H]21	0.0
C[C@@]1(CSc2cccc3ccccc23)CCC[C@H]2CCCC[C@H]21	0.3
C[C@@]1(CSc2cccc3ccccc23)CCC[C@@H]2CCCC[C@@H]21	1.8
C[C@@]1(CSc2cccc3ccccc23)CCC[C@@H]2CCCC[C@H]21	3.8